Conformers (calculated, gas phase, atoms numbered as in the SMILES, hydrogens last, ±0.4 kJ/mol)

CP(C)[C@@H]1NCC[C@@H]2CC[C@@H](SCCCCc3ccccc3)[C@@H]2N1

| conformer | shape | energy above the lowest (kJ/mol) |
| --- | --- | --- |
| 1 | C1-P2-C4-N5 -63°; C10-C11-S12-C13 71°; C11-S12-C13-C14 -154°; S12-C13-C14-C15 -174°; C13-C14-C15-C16 -83° | 0.00 |
| 2 | C1-P2-C4-N5 -67°; C10-C11-S12-C13 -178°; C11-S12-C13-C14 177°; S12-C13-C14-C15 63°; C13-C14-C15-C16 69° | 0.07 |
| 3 | C1-P2-C4-N5 -60°; C10-C11-S12-C13 -164°; C11-S12-C13-C14 -76°; S12-C13-C14-C15 -54°; C13-C14-C15-C16 -60° | 2.27 |
| 4 | C1-P2-C4-N5 -172°; C10-C11-S12-C13 -157°; C11-S12-C13-C14 -67°; S12-C13-C14-C15 -60°; C13-C14-C15-C16 -178° | 2.54 |
| 5 | C1-P2-C4-N5 -57°; C10-C11-S12-C13 -80°; C11-S12-C13-C14 120°; S12-C13-C14-C15 -70°; C13-C14-C15-C16 177° | 4.69 |

CP(C)[C@@H]1NCC[C@@H]2CC[C@H](SCCCCc3ccccc3)[C@@H]2N1

| conformer | shape | energy above the lowest (kJ/mol) |
| --- | --- | --- |
| 1 | C1-P2-C4-N5 -156°; C10-C11-S12-C13 135°; C11-S12-C13-C14 81°; S12-C13-C14-C15 62°; C13-C14-C15-C16 62° | 0.00 |
| 2 | C1-P2-C4-N5 -159°; C10-C11-S12-C13 157°; C11-S12-C13-C14 -58°; S12-C13-C14-C15 -48°; C13-C14-C15-C16 -58° | 1.17 |
| 3 | C1-P2-C4-N5 -162°; C10-C11-S12-C13 69°; C11-S12-C13-C14 68°; S12-C13-C14-C15 78°; C13-C14-C15-C16 -79° | 3.07 |
| 4 | C1-P2-C4-N5 -175°; C10-C11-S12-C13 -179°; C11-S12-C13-C14 -67°; S12-C13-C14-C15 -65°; C13-C14-C15-C16 178° | 6.41 |
| 5 | C1-P2-C4-N5 -162°; C10-C11-S12-C13 70°; C11-S12-C13-C14 58°; S12-C13-C14-C15 50°; C13-C14-C15-C16 59° | 7.00 |

CP(C)[C@@H]1NCCC[C@@H]1C(F)(F)F

| conformer | shape | energy above the lowest (kJ/mol) |
| --- | --- | --- |
| 1 | C1-P2-C4-N5 38°; C8-C9-C10-F11 -72°; P2 on C4 equatorial; C10 on C9 axial | 0.00 |
| 2 | C1-P2-C4-N5 34°; C8-C9-C10-F11 54°; P2 on C4 equatorial; C10 on C9 axial | 6.58 |
| 3 | C1-P2-C4-N5 -76°; C8-C9-C10-F11 -66°; P2 on C4 equatorial; C10 on C9 axial | 8.88 |
| 4 | C1-P2-C4-N5 171°; C8-C9-C10-F11 157°; P2 on C4 equatorial; C10 on C9 axial | 17.68 |
| 5 | C1-P2-C4-N5 -148°; C8-C9-C10-F11 -176° | 25.65 |